## Geometry and vibrations of C[C@@H](CCC(=O)O)N=[N+]=[N-], C5H9N3O2 (calculated, gas phase, Å, at the energy minimum)

Harmonic vibrations (cm^-1): 32, 45, 60, 109, 161, 214, 244, 279, 333, 420, 437, 513, 545, 576, 626, 638, 664, 801, 836, 898, 930, 988, 1044, 1110, 1120, 1148, 1190, 1226, 1280, 1297, 1322, 1349, 1364, 1415, 1418, 1431, 1467, 1477, 1502, 1505, 1812, 2174, 3039, 3046, 3057, 3064, 3104, 3113, 3119, 3126, 3772
Zero-point energy: 95.0 kcal/mol
Entropy at 298.15 K (vibrations below 60 cm^-1 counted as 60): 429.2 J/(mol K)
Rotational constants (GHz): 2.139, 0.733, 0.642

19
C[C@@H](CCC(=O)O)N=[N+]=[N-] C5H9N3O2
O 0.12 -2.50 -0.24
H -1.83 -0.76 -1.81
H -0.41 0.37 2.72
H -0.70 1.96 1.99
O 0.11 -2.39 -2.48
C 0.23 0.54 0.67
N 0.81 1.55 -0.25
H -0.30 0.07 -1.99
C -0.00 1.13 2.05
H 0.54 -3.25 -2.34
C -0.17 -1.91 -1.25
N 2.98 2.33 0.27
C -1.06 0.06 0.04
C -0.87 -0.58 -1.32
H -1.73 0.92 -0.06
H 0.93 -0.30 0.74
H -1.53 -0.65 0.72
N 1.94 1.93 0.07
H 0.93 1.49 2.49